# Calculated deprotonation enthalpies (gas phase, 298.15 K, machine-learned potential, ±2 kJ/mol)

## CS(=O)(=O)C=CCBr

{"ion_formed": "[CH2-]S(=O)(=O)C=CCBr", "atom": "C", "deprotonation_enthalpy_kj_per_mol": 1503}

## NCC#CCO

{"ion_formed": "NCC#CC[O-]", "atom": "O", "deprotonation_enthalpy_kj_per_mol": 1551}
{"ion_formed": "[NH-]CC#CCO", "atom": "N", "deprotonation_enthalpy_kj_per_mol": 1624}

## C=CC1COC(C=O)C1

{"ion_formed": "C=CC1CO[C-](C=O)C1", "atom": "C", "deprotonation_enthalpy_kj_per_mol": 1525}

## CC(=O)Nc1cocc1Cl

{"ion_formed": "CC(=O)[N-]c1cocc1Cl", "atom": "N", "deprotonation_enthalpy_kj_per_mol": 1445}
{"ion_formed": "[CH2-]C(=O)Nc1cocc1Cl", "atom": "C", "deprotonation_enthalpy_kj_per_mol": 1535}